Reaction thermochemistry, calculated (gas phase, 298.15 K, ±0.019 to 0.04 eV)

reaction: heat of reaction (eV)
CN(C)C1CCC(CN)C1 + ClCl ⇌ CN(C)C1CCC(C(N)Cl)C1 + Cl: -1.600
CN(C)C1CCC(CN)C1 + C ⇌ CC1CCC(N(C)C)C1 + CN: 0.198
CN(C)C1CCC(CN)C1 + ClCl ⇌ CN(C)C1CCC(Cl)(CN)C1 + Cl: -1.506
C=COC(C=CCl)C1CO1 + Cl ⇌ ClC=CC(OCCCl)C1CO1: -0.465
C=COC(C=CCl)C1CO1 + [H][H] ⇌ CCOC(C=CCl)C1CO1: -1.205
C=COC(C=CCl)C1CO1 + BrBr ⇌ ClC=CC(OC(Br)CBr)C1CO1: -1.256
C=COC(C=CCl)C1CO1 + [H][H] ⇌ C=COC(CCCl)C1CO1: -1.342
C=COC(C=CCl)C1CO1 + ClCl ⇌ C=COC(C=CCl)C1OC1Cl + Cl: -1.256
C=COC(C=CCl)C1CO1 + C ⇌ C=COCC1CO1 + CC=CCl: 0.179
C=COC(C=CCl)C1CO1 + C=CC=C ⇌ C=COC(C1CO1)C1CC=CCC1Cl: -1.876
C=COC(C=CCl)C1CO1 + Br ⇌ ClC=CC(OCCBr)C1CO1: -0.529
CC(C)CCCl + C ⇌ CC + CCCCCl: 0.182
CC(C)CCCl ⇌ C=CC(C)C + Cl: 0.646
CC(C)CCCl + O ⇌ CC(C)CCO + Cl: 0.305
CC(C)CCCl + ClCl ⇌ CC(CCl)CCCl + Cl: -1.277
CC(C)CCCl + C ⇌ CCC(C)C + CCl: 0.221
CC(C)CCCl + ClCl ⇌ CC(C)C(Cl)CCl + Cl: -1.324
C=CCC(O)=CC(=O)OC + C=CC=C ⇌ COC(=O)C=C(O)CC1CC=CCC1: -1.762
C=CCC(O)=CC(=O)OC + [H][H] ⇌ C=CCC(O)CC(=O)OC: -0.698
C=CCC(O)=CC(=O)OC + C=CC=C ⇌ C=CCC1(O)CC=CCC1C(=O)OC: -1.225
C=CCC(O)=CC(=O)OC + ClCl ⇌ C=CC(Cl)C(O)=CC(=O)OC + Cl: -1.146
C=CCC(O)=CC(=O)OC + Cl ⇌ C=CCC(O)C(Cl)C(=O)OC: 0.132
C=CCC(O)=CC(=O)OC + O ⇌ C=CCC(O)=CC(=O)O + CO: 0.206
C=CCC(O)=CC(=O)OC + Br ⇌ COC(=O)C=C(O)CCCBr: -0.725
C=CCC(O)=CC(=O)OC + O ⇌ COC(=O)C=C(O)CCCO: -0.398
O=C(NC(O)CO)c1ccccc1 + O[N+](=O)[O-] ⇌ O=C(NC(O)CO)c1cccc([N+](=O)[O-])c1 + O: -1.168
O=C(NC(O)CO)c1ccccc1 + ClCl ⇌ O=C(NC(O)(Cl)CO)c1ccccc1 + Cl: -1.442
O=C(NC(O)CO)c1ccccc1 ⇌ C=C(O)NC(=O)c1ccccc1 + O: 0.319
O=C(NC(O)CO)c1ccccc1 + O ⇌ NC(O)CO + O=C(O)c1ccccc1: 0.294
O=C(NC(O)CO)c1ccccc1 + C ⇌ Cc1ccccc1 + O=CNC(O)CO: 0.414
O=C(NC(O)CO)c1ccccc1 + C ⇌ CCO + O=C(NCO)c1ccccc1: 0.429
O=C(NC(O)CO)c1ccccc1 + ClCl ⇌ O=C(NC(O)CO)c1cccc(Cl)c1 + Cl: -1.179
O=C(NC(O)CO)c1ccccc1 + ClCl ⇌ O=C(NC(O)C(O)Cl)c1ccccc1 + Cl: -1.390
CC(Cl)CCC(F)(F)F + ClCl ⇌ FC(F)(F)CCC(Cl)CCl + Cl: -1.171
CC(Cl)CCC(F)(F)F + ClCl ⇌ CC(Cl)(Cl)CCC(F)(F)F + Cl: -1.226
CC(Cl)CCC(F)(F)F + O ⇌ CC(O)CCC(F)(F)F + Cl: 0.209
CC(Cl)CCC(F)(F)F ⇌ C=CCCC(F)(F)F + Cl: 0.781
CC(Cl)CCC(F)(F)F ⇌ CC=CCC(F)(F)F + Cl: 0.688
CC(Cl)CCC(F)(F)F + C ⇌ CCCC(C)Cl + FC(F)F: 0.432
CC(Cl)CCC(F)(F)F + C ⇌ CCCC(F)(F)F + CCCl: 0.236